**Proton affinities, computed (isolated molecules, 298.15 K, ±0.5 kcal/mol)**

**NCC1CCC(CN)C1**

ion formed: atom, proton affinity (kcal/mol)
NCC1CCC(C[NH3+])C1: N, 237.6

**NCC1CCC(F)C1**

[NH3+]CC1CCC(F)C1: N, 226.7

**NCC1CCC(O)C1**

[NH3+]CC1CCC(O)C1: N, 230.6

**NCC1CCC([SiH3])C1**

[NH3+]CC1CCC([SiH3])C1: N, 221.1

**NCC1CCC(c2ccccc2)C1**

[NH3+]CC1CCC(c2ccccc2)C1: N, 230.2

**aminomethylcyclopentane (NCC1CCCC1)**

[NH3+]CC1CCCC1: N, 221.9

**Nc1ccc(C2CCC(C(F)(F)F)C2)cc1**

[NH3+]c1ccc(C2CCC(C(F)(F)F)C2)cc1: N, 211.6

**Nc1ccc(C2CCC(CC(=O)O)C2)cc1**

[NH3+]c1ccc(C2CCC(CC(=O)O)C2)cc1: N, 216.1
Nc1ccc(C2CCC(CC(O)=[OH+])C2)cc1: O, 204.7
Nc1ccc(C2CCC(CC(=O)[OH2+])C2)cc1: O, 190.7